# Conformers, calculated (isolated molecules, atoms numbered as in the SMILES, hydrogens last, ±0.004 eV)

## FC(F)(F)[C@@]1(SCCc2ccccc2)CCCCS1

| conformer | shape | ΔE (eV) |
| --- | --- | --- |
| 1 | F1-C2-C5-S6 -62°; C2-C5-S6-C7 75°; C5-S6-C7-C8 145°; S6-C7-C8-C9 -73°; C7-C8-C9-C10 99°; C2 on C5 equatorial; S6 on C5 axial | 0.000 |
| 2 | F1-C2-C5-S6 65°; C2-C5-S6-C7 -68°; C5-S6-C7-C8 -154°; S6-C7-C8-C9 -177°; C7-C8-C9-C10 88°; C2 on C5 equatorial; S6 on C5 axial | 0.013 |
| 3 | F1-C2-C5-S6 64°; C2-C5-S6-C7 -68°; C5-S6-C7-C8 -146°; S6-C7-C8-C9 -59°; C7-C8-C9-C10 102°; C2 on C5 equatorial; S6 on C5 axial | 0.018 |
| 4 | F1-C2-C5-S6 -62°; C2-C5-S6-C7 83°; C5-S6-C7-C8 -175°; S6-C7-C8-C9 71°; C7-C8-C9-C10 -101°; C2 on C5 equatorial; S6 on C5 axial | 0.072 |
| 5 | F1-C2-C5-S6 56°; C2-C5-S6-C7 74°; C5-S6-C7-C8 -111°; S6-C7-C8-C9 178°; C7-C8-C9-C10 94°; C2 on C5 equatorial; S6 on C5 axial | 0.079 |

## CC(=O)N[C@@H]1C[C@H]1c1ccccc1

| conformer | shape | ΔE (eV) |
| --- | --- | --- |
| 1 | C1-C2-N4-C5 174°; C2-N4-C5-C6 144°; C6-C7-C8-C9 140° | 0.000 |
| 2 | C1-C2-N4-C5 -175°; C2-N4-C5-C6 -73°; C6-C7-C8-C9 31° | 0.042 |
| 3 | C1-C2-N4-C5 -173°; C2-N4-C5-C6 -80°; C6-C7-C8-C9 121° | 0.086 |
| 4 | C1-C2-N4-C5 -176°; C2-N4-C5-C6 -76°; C6-C7-C8-C9 -54° | 0.093 |
| 5 | C1-C2-N4-C5 -8°; C2-N4-C5-C6 149°; C6-C7-C8-C9 124° | 0.095 |

## C=CO[C@@H](C)/C=C/OC(F)(F)F

| conformer | shape | ΔE (eV) |
| --- | --- | --- |
| 1 | C1-C2-O3-C4 7°; C2-O3-C4-C5 157°; O3-C4-C6-C7 -6°; C6-C7-O8-C9 -176°; C7-O8-C9-F10 -180° | 0.000 |
| 2 | C1-C2-O3-C4 -1°; C2-O3-C4-C5 162°; O3-C4-C6-C7 128°; C6-C7-O8-C9 174°; C7-O8-C9-F10 61° | 0.008 |
| 3 | C1-C2-O3-C4 0°; C2-O3-C4-C5 80°; O3-C4-C6-C7 0°; C6-C7-O8-C9 179°; C7-O8-C9-F10 -61° | 0.017 |
| 4 | C1-C2-O3-C4 0°; C2-O3-C4-C5 80°; O3-C4-C6-C7 120°; C6-C7-O8-C9 178°; C7-O8-C9-F10 61° | 0.031 |
| 5 | C1-C2-O3-C4 -180°; C2-O3-C4-C5 168°; O3-C4-C6-C7 121°; C6-C7-O8-C9 177°; C7-O8-C9-F10 59° | 0.038 |

## C=CO[C@@H](C)/C=C\OC(F)(F)F

| conformer | shape | ΔE (eV) |
| --- | --- | --- |
| 1 | C1-C2-O3-C4 -1°; C2-O3-C4-C5 164°; O3-C4-C6-C7 131°; C6-C7-O8-C9 -178°; C7-O8-C9-F10 -180° | 0.000 |
| 2 | C1-C2-O3-C4 0°; C2-O3-C4-C5 81°; O3-C4-C6-C7 145°; C6-C7-O8-C9 -168°; C7-O8-C9-F10 180° | 0.056 |
| 3 | C1-C2-O3-C4 168°; C2-O3-C4-C5 169°; O3-C4-C6-C7 120°; C6-C7-O8-C9 178°; C7-O8-C9-F10 60° | 0.064 |
| 4 | C1-C2-O3-C4 -163°; C2-O3-C4-C5 76°; O3-C4-C6-C7 147°; C6-C7-O8-C9 -168°; C7-O8-C9-F10 59° | 0.102 |

## O=C(O)COC(=O)CO

| conformer | shape | ΔE (eV) |
| --- | --- | --- |
| 1 | O1-C2-O3-H10 0°; O1-C2-C4-O5 3°; C2-C4-O5-C6 74°; C4-O5-C6-O7 6°; O5-C6-C8-O9 -173°; hydrogen bond O9-H···O7 2.12 Å | 0.000 |
| 2 | O1-C2-O3-H10 2°; O1-C2-C4-O5 -170°; C2-C4-O5-C6 71°; C4-O5-C6-O7 1°; O5-C6-C8-O9 -177°; hydrogen bond O9-H···O7 2.10 Å | 0.042 |
| 3 | O1-C2-O3-H10 0°; O1-C2-C4-O5 0°; C2-C4-O5-C6 179°; C4-O5-C6-O7 0°; O5-C6-C8-O9 180°; hydrogen bond O9-H···O7 2.10 Å | 0.086 |
| 4 | O1-C2-O3-H10 -1°; O1-C2-C4-O5 5°; C2-C4-O5-C6 74°; C4-O5-C6-O7 5°; O5-C6-C8-O9 -22° | 0.097 |

15
O=C(O)COC(=O)CO conformer 1, 0.000 eV
O 1.160 -1.737 0.572
C 1.342 -0.784 1.272
O 1.812 -0.842 2.529
C 1.100 0.655 0.876
O 0.558 0.726 -0.431
C -0.731 0.362 -0.516
O -1.426 0.102 0.431
C -1.207 0.307 -1.942
O -2.588 0.086 -1.996
H 1.956 -1.775 2.731
H 2.049 1.184 0.847
H 0.443 1.122 1.605
H -0.955 1.245 -2.438
H -0.651 -0.494 -2.437
H -2.862 -0.158 -1.104

15
O=C(O)COC(=O)CO conformer 2, 0.042 eV
O -1.709 -0.312 -2.769
C -0.894 0.061 -1.970
O -0.816 1.313 -1.498
C 0.191 -0.848 -1.438
O 0.915 -0.310 -0.338
C 0.216 -0.243 0.803
O -0.920 -0.624 0.923
C 1.013 0.370 1.922
O 0.280 0.368 3.113
H -1.547 1.800 -1.901
H 0.921 -1.002 -2.227
H -0.273 -1.795 -1.177
H 1.279 1.387 1.623
H 1.940 -0.194 2.038
H -0.597 0.029 2.896

15
O=C(O)COC(=O)CO conformer 3, 0.086 eV
O -2.303 -1.348 1.111
C -1.419 -1.890 0.515
O -1.363 -3.216 0.282
C -0.207 -1.232 -0.092
O -0.285 0.159 0.174
C 0.747 0.870 -0.292
O 1.682 0.402 -0.890
C 0.607 2.336 0.021
O 1.703 3.054 -0.471
H -2.151 -3.601 0.685
H -0.187 -1.421 -1.165
H 0.697 -1.662 0.336
H 0.521 2.446 1.104
H -0.325 2.693 -0.421
H 2.283 2.411 -0.896

15
O=C(O)COC(=O)CO conformer 4, 0.097 eV
O -1.201 1.725 0.418
C -1.409 1.207 -0.642
O -2.494 1.433 -1.400
C -0.487 0.229 -1.335
O 0.615 -0.088 -0.506
C 0.309 -0.902 0.529
O -0.774 -1.393 0.690
C 1.475 -1.063 1.475
O 2.732 -0.783 0.917
H -3.044 2.064 -0.919
H -0.081 0.693 -2.230
H -1.049 -0.661 -1.606
H 1.251 -0.424 2.336
H 1.483 -2.094 1.817
H 2.674 0.057 0.457

## C#Cc1cccnc1C(C)C

| conformer | shape | ΔE (eV) |
| --- | --- | --- |
| 1 | N7-C8-C9-C10 41° | 0.000 |
| 2 | N7-C8-C9-C10 -116° | 0.076 |